Calculated geometry of C#CCC(=C)/C=C/C=C, C9H10 (isolated molecules, Å, at the energy minimum)

Rotational constants (GHz): 4.484, 0.669, 0.584

19
C#CCC(=C)/C=C/C=C C9H10
C 2.2466 2.4437 2.5606
C 1.5826 1.6340 1.9648
C 0.7792 0.6505 1.2468
C 0.5123 0.9882 -0.2023
C 0.9790 2.1029 -0.7820
C -0.2870 0.0417 -0.9690
C -0.8091 -1.1089 -0.5044
C -1.5962 -2.0072 -1.3256
C -2.1238 -3.1535 -0.8767
H 2.8308 3.1554 3.0885
H -0.1753 0.5279 1.7641
H 1.2787 -0.3199 1.2988
H 0.7649 2.3067 -1.8218
H 1.5738 2.8171 -0.2329
H -0.4648 0.3076 -2.0060
H -0.6525 -1.4070 0.5262
H -1.7527 -1.7140 -2.3576
H -1.9821 -3.4685 0.1487
H -2.7043 -3.7967 -1.5204